Geometry, calculated (isolated molecules, Å, at the energy minimum)

CO[C@@H](N)C(=O)NCBr, C4H9BrN2O2

Rotational constants (GHz): 2.186, 0.474, 0.443

18
CO[C@@H](N)C(=O)NCBr C4H9BrN2O2
N -1.55 -0.06 0.15
H 2.75 -0.88 -1.27
O 0.74 -0.77 -0.79
H -1.34 -0.62 -0.66
Br -3.29 1.92 -0.91
C 1.89 -1.53 -1.12
H -2.94 0.88 1.32
H 1.66 -2.06 -2.04
C 0.88 -0.04 0.40
C -2.86 0.45 0.34
H 1.22 -0.70 1.21
N 1.87 1.00 0.25
H -3.61 -0.31 0.14
C -0.49 0.49 0.80
H 1.50 1.74 -0.33
H 2.11 -2.25 -0.33
H 2.06 1.41 1.15
O -0.60 1.33 1.68

CO[C@@H](N)C(=O)NCC(C)(C)C, C8H18N2O2

Rotational constants (GHz): 1.677, 0.477, 0.431

30
CO[C@@H](N)C(=O)NCC(C)(C)C C8H18N2O2
H 0.61 -2.72 -1.50
C 0.05 -2.07 0.49
H 1.01 4.03 -2.14
N -1.18 3.18 0.23
C -1.20 -1.58 1.22
H -1.90 2.47 0.20
H 0.87 3.33 0.10
C 0.09 2.59 -0.14
C 1.16 -1.00 0.57
C 0.59 -3.32 1.18
H -1.03 -3.17 -1.02
H 0.81 0.38 -1.04
H -0.16 -4.12 1.16
O 0.11 2.28 -1.50
H -1.60 -0.68 0.74
H -1.13 3.49 1.19
H -0.68 -1.50 -1.47
O 0.32 1.36 1.89
C -0.28 -2.38 -0.96
H 0.84 -3.12 2.22
H 1.39 -0.79 1.61
H -1.97 -2.35 1.19
H 1.49 -3.69 0.68
C 0.12 3.43 -2.33
H -0.77 4.03 -2.16
C 0.42 1.33 0.67
H 0.14 3.07 -3.36
H -0.98 -1.34 2.26
H 2.06 -1.38 0.08
N 0.80 0.26 -0.05